**Heats of reaction, computed (gas phase, 298.15 K, ±5 kJ/mol)**

{"reaction": "CP(C)OB(O)c1ccnnc1COc1cc[nH]n1 + chlorine, ClCl ⇌ CP(C)OB(O)c1c(Cl)cnnc1COc1cc[nH]n1 + hydrogen chloride, Cl", "reaction_enthalpy_kj_per_mol": -120, "gibbs_energy_of_reaction_kj_per_mol": -118}
{"reaction": "CP(C)OB(O)c1ccnnc1COc1cc[nH]n1 + nitric acid, O[N+](=O)[O-] ⇌ CP(C)OB(O)c1cc([N+](=O)[O-])nnc1COc1cc[nH]n1 + water, O", "reaction_enthalpy_kj_per_mol": -103, "gibbs_energy_of_reaction_kj_per_mol": -97}